Deprotonation enthalpies, computed (isolated molecules, 298.15 K, ±0.5 kcal/mol)

NC(=S)Nc1ccc(C(F)(F)F)cc1:

ion formed: atom | deprotonation enthalpy (kcal/mol)
- NC(=S)[N-]c1ccc(C(F)(F)F)cc1: N | 330.6
- [NH-]C(=S)Nc1ccc(C(F)(F)F)cc1: N | 331.2

NC(=S)Nc1ccc(N)cc1:

- NC(=S)[N-]c1ccc(N)cc1: N | 342.3
- [NH-]C(=S)Nc1ccc(N)cc1: N | 342.6
- [NH-]c1ccc(NC(N)=S)cc1: N | 352.3

NC(=S)Nc1ccc([N+](=O)[O-])cc1:

- NC(=S)[N-]c1ccc([N+](=O)[O-])cc1: N | 325.2
- [NH-]C(=S)Nc1ccc([N+](=O)[O-])cc1: N | 326.6

NC(=S)Nc1ccccc1:

- [NH-]C(=S)Nc1ccccc1: N | 339.0
- NC(=S)[N-]c1ccccc1: N | 339.3

NC(N)=S:

- [NH-]C(N)=S: N | 346.4

NCNC(=S)NC(=O)O:

- NCNC(=S)NC(=O)[O-]: O | 320.0
- NC[N-]C(=S)NC(=O)O: N | 328.8
- NCNC(=S)[N-]C(=O)O: N | 337.5